## Calculated tautomeric equilibria (gas phase, 298.15 K, ±2 kJ/mol)

{"tautomer_a": "N=C(O)N1CCOC(=[N+]([O-])O)C1", "tautomer_b": "NC(=O)N1CCOC([N+](=O)[O-])C1", "delta_h_a_to_b_kj_per_mol": -125, "delta_g_a_to_b_kj_per_mol": -123, "b_at_equilibrium": ">99"}
{"tautomer_a": "NC(=O)N1CCOC(=[N+]([O-])O)C1", "tautomer_b": "NC(=O)N1CCOC([N+](=O)[O-])C1", "delta_h_a_to_b_kj_per_mol": -60, "delta_g_a_to_b_kj_per_mol": -57, "b_at_equilibrium": ">99"}
{"tautomer_a": "N=C(O)N1CCOC([N+](=O)[O-])C1", "tautomer_b": "NC(=O)N1CCOC([N+](=O)[O-])C1", "delta_h_a_to_b_kj_per_mol": -74, "delta_g_a_to_b_kj_per_mol": -73, "b_at_equilibrium": ">99"}